**Vibrations (computed, isolated molecules, harmonic)**

**O=C(OCO[C@@H]1CCC[C@@H]2CCCC[C@H]2C1)c1n[nH]c([N+](=O)[O-])n1, C15H22N4O5**

Vibrational wavenumbers, cm⁻¹: 8, 14, 22, 41, 56, 73, 76, 98, 114, 135, 142, 188, 198, 229, 256, 279, 288, 302, 316, 334, 355, 363, 383, 406, 446, 451, 461, 489, 497, 527, 576, 589, 593, 621, 662, 690, 706, 773, 777, 795, 812, 821, 824, 843, 847, 857, 874, 894, 902, 938, 949, 969, 979, 995, 1002, 1007, 1054, 1062, 1074, 1080, 1096, 1117, 1121, 1132, 1135, 1146, 1171, 1179, 1191, 1214, 1226, 1235, 1246, 1259, 1278, 1279, 1281, 1302, 1327, 1332, 1339, 1345, 1352, 1367, 1372, 1378, 1385, 1387, 1391, 1394, 1399, 1402, 1411, 1414, 1416, 1438, 1476, 1482, 1488, 1490, 1493, 1500, 1502, 1504, 1507, 1508, 1515, 1560, 1620, 1815, 2979, 3003, 3006, 3016, 3016, 3020, 3021, 3022, 3034, 3038, 3041, 3057, 3061, 3063, 3065, 3070, 3070, 3072, 3077, 3081, 3160, 3648
Zero-point energy: 1009 kJ/mol
Entropy at 298.15 K (vibrations below 60 cm^-1 counted as 60): 638.3 J/(mol K)
Rotational constants (GHz): 0.438, 0.097, 0.093

**COC(=O)/C=N/OC(=O)CF, C5H6FNO4**

Vibrational wavenumbers, cm⁻¹: 31, 69, 70, 110, 148, 160, 196, 198, 285, 288, 318, 330, 456, 540, 616, 621, 745, 764, 868, 895, 967, 1008, 1037, 1078, 1130, 1185, 1186, 1222, 1281, 1309, 1375, 1423, 1477, 1484, 1498, 1507, 1665, 1788, 1880, 3072, 3086, 3141, 3156, 3178, 3191
Zero-point energy: 311 kJ/mol
Entropy at 298.15 K (vibrations below 60 cm^-1 counted as 60): 447.8 J/(mol K)
Rotational constants (GHz): 2.475, 0.457, 0.388

**COC(=O)/C=N\OC(=O)CF, C5H6FNO4**

Vibrational wavenumbers, cm⁻¹: 29, 34, 68, 121, 140, 150, 164, 198, 240, 301, 334, 465, 524, 540, 591, 618, 682, 821, 855, 881, 937, 981, 1038, 1048, 1133, 1184, 1205, 1220, 1281, 1302, 1337, 1422, 1479, 1479, 1498, 1505, 1690, 1800, 1874, 3074, 3085, 3140, 3161, 3195, 3207
Zero-point energy: 311 kJ/mol
Entropy at 298.15 K (vibrations below 60 cm^-1 counted as 60): 447.8 J/(mol K)
Rotational constants (GHz): 2.632, 0.504, 0.455